**Conformers, computed (gas phase, atoms numbered as in the SMILES, hydrogens last, from a machine-learned potential, ±0.1 kcal/mol)**

**N[C@@H]1CCC[C@@H](C(=O)O)C1**

conformer  shape                                                                                         energy above the lowest (kcal/mol)
1          H11-N1-C2-C3 -177°; C5-C6-C7-O8 112°; C6-C7-O9-H21 179°; N1 on C2 axial; C7 on C6 equatorial  0.00
2          H11-N1-C2-C3 -59°; C5-C6-C7-O8 12°; C6-C7-O9-H21 -179°; N1 on C2 axial; C7 on C6 equatorial   0.06
3          H11-N1-C2-C3 -61°; C5-C6-C7-O8 22°; C6-C7-O9-H21 -178°; N1 on C2 axial; C7 on C6 equatorial   1.41
4          H11-N1-C2-C3 56°; C5-C6-C7-O8 102°; C6-C7-O9-H21 178°; N1 on C2 axial; C7 on C6 equatorial    1.41
5          H11-N1-C2-C3 -177°; C5-C6-C7-O8 101°; C6-C7-O9-H21 -4°; N1 on C2 axial; C7 on C6 equatorial   4.50

**N[C@@H]1CCC[C@H](C(=O)O)C1**

conformer  shape                                                                                                energy above the lowest (kcal/mol)
1          H11-N1-C2-C3 -177°; C5-C6-C7-O8 -12°; C6-C7-O9-H21 178°; N1 on C2 equatorial; C7 on C6 equatorial    0.00
2          H11-N1-C2-C3 -180°; C5-C6-C7-O8 -115°; C6-C7-O9-H21 -179°; N1 on C2 equatorial; C7 on C6 equatorial  0.14
3          H11-N1-C2-C3 179°; C5-C6-C7-O8 -15°; C6-C7-O9-H21 178°; N1 on C2 equatorial; C7 on C6 equatorial     0.15
4          H11-N1-C2-C3 -56°; C5-C6-C7-O8 115°; C6-C7-O9-H21 180°; N1 on C2 equatorial; C7 on C6 equatorial     0.91
5          H11-N1-C2-C3 174°; C5-C6-C7-O8 -168°; C6-C7-O9-H21 178°; N1 on C2 axial; C7 on C6 axial              0.91

**FC[C@@H]1C[C@@H]1c1ccc(F)cc1**

conformer  shape                                energy above the lowest (kcal/mol)
1          F1-C2-C3-C4 156°; C4-C5-C6-C7 -140°  0.00
2          F1-C2-C3-C4 18°; C4-C5-C6-C7 -145°   2.43

**NC(=O)C1CCCCCCC1**

conformer  shape                                 energy above the lowest (kcal/mol)
1          H12-N1-C2-O3 177°; N1-C2-C4-C5 -143°  0.00
2          H12-N1-C2-O3 -172°; N1-C2-C4-C5 114°  0.62
3          H12-N1-C2-O3 -173°; N1-C2-C4-C5 167°  0.79
4          H12-N1-C2-O3 6°; N1-C2-C4-C5 -141°    1.20
5          H12-N1-C2-O3 2°; N1-C2-C4-C5 -71°     1.62

**Nc1ccc(CC(=O)C(O)O)cc1**

conformer  shape                                                                                                                         energy above the lowest (kcal/mol)
1          H14-N1-C2-C3 157°; C4-C5-C6-C7 103°; C5-C6-C7-O8 127°; C6-C7-C9-O10 179°; C7-C9-O10-H21 16°; hydrogen bond O10-H···O8 2.03 Å  0.00
2          H14-N1-C2-C3 26°; C4-C5-C6-C7 -109°; C5-C6-C7-O8 -106°; C6-C7-C9-O10 65°; C7-C9-O10-H21 81°; hydrogen bond O11-H···O8 1.98 Å  0.41
3          H14-N1-C2-C3 157°; C4-C5-C6-C7 105°; C5-C6-C7-O8 107°; C6-C7-C9-O10 173°; C7-C9-O10-H21 7°; hydrogen bond O10-H···O8 1.98 Å   0.48
4          H14-N1-C2-C3 157°; C4-C5-C6-C7 75°; C5-C6-C7-O8 -115°; C6-C7-C9-O10 60°; C7-C9-O10-H21 85°; hydrogen bond O11-H···O8 1.97 Å   0.50
5          H14-N1-C2-C3 156°; C4-C5-C6-C7 107°; C5-C6-C7-O8 78°; C6-C7-C9-O10 49°; C7-C9-O10-H21 70°; hydrogen bond O11-H···O8 1.98 Å    1.13

**C#CC[C@@H]1C(=O)NC(=O)[C@@H]1N(C)C**

conformer  shape                                   energy above the lowest (kcal/mol)
1          C2-C3-C4-C5 -169°; C8-C10-N11-C12 82°   0.00
2          C2-C3-C4-C5 -80°; C8-C10-N11-C12 80°    1.91
3          C2-C3-C4-C5 58°; C8-C10-N11-C12 48°     2.05
4          C2-C3-C4-C5 42°; C8-C10-N11-C12 -36°    2.51
5          C2-C3-C4-C5 -159°; C8-C10-N11-C12 152°  2.70